Computed positions (Å), molecules relaxed and distorted. Atoms in the order of the SMILES, hydrogens last

## CP(C)BCc1ccncc1

Relaxed:
atom x y z
C1 -0.974 -3.221 0.343
P2 -1.036 -1.994 -1.013
C3 -2.460 -0.917 -0.601
B4 0.536 -1.042 -1.085
C5 0.626 0.454 -1.586
C6 0.910 1.243 -0.334
C7 -0.113 1.835 0.404
C8 0.194 2.512 1.577
N9 1.430 2.633 2.067
C10 2.407 2.058 1.360
C11 2.202 1.361 0.177
H12 -1.000 -2.744 1.321
H13 -1.812 -3.910 0.261
H14 -0.051 -3.792 0.251
H15 -3.387 -1.473 -0.721
H16 -2.398 -0.542 0.419
H17 -2.483 -0.073 -1.290
H18 1.541 -1.640 -0.843
H19 1.443 0.587 -2.295
H20 -0.294 0.814 -2.047
H21 -1.138 1.783 0.062
H22 -0.593 2.985 2.153
H23 3.406 2.162 1.762
H24 3.041 0.920 -0.343

0.258 eV higher:
atom x y z
C1 -1.005 -3.223 0.371
P2 -1.060 -1.994 -1.000
C3 -2.450 -0.895 -0.578
B4 0.496 -1.067 -1.107
C5 0.616 0.439 -1.619
C6 0.909 1.215 -0.357
C7 -0.105 1.838 0.378
C8 0.206 2.538 1.572
N9 1.424 2.649 2.052
C10 2.388 2.072 1.341
C11 2.187 1.389 0.190
H12 -0.964 -2.729 1.322
H13 -1.807 -3.939 0.271
H14 -0.069 -3.792 0.269
H15 -3.407 -1.452 -0.743
H16 -2.394 -0.551 0.399
H17 -2.495 -0.056 -1.279
H18 1.519 -1.609 -0.873
H19 1.446 0.573 -2.286
H20 -0.302 0.847 -2.043
H21 -1.149 1.773 0.088
H22 -0.594 2.988 2.142
H23 3.392 2.114 1.785
H24 3.067 0.937 -0.349

## CS[C@H](O)/C=C\C(=O)C=O

1.124 eV higher:
atom x y z
C1 -1.931 -1.142 0.463
S2 -0.727 -2.125 1.420
C3 0.653 -1.049 1.467
O4 0.415 0.126 2.227
C5 1.182 -0.854 0.132
C6 1.031 0.059 -0.835
C7 0.311 1.405 -0.694
O8 -0.362 1.747 0.235
C9 0.315 2.265 -1.900
O10 0.989 1.997 -2.992
H11 -2.149 -0.184 0.981
H12 -2.815 -1.624 0.385
H13 -1.545 -0.978 -0.615
H14 1.451 -1.628 2.083
H15 0.036 0.806 1.639
H16 1.687 -1.823 -0.289
H17 1.447 -0.158 -1.771
H18 -0.135 3.260 -1.808

Relaxed:
atom x y z
C1 -1.912 -1.133 0.448
S2 -0.764 -2.136 1.403
C3 0.684 -1.004 1.499
O4 0.481 0.165 2.206
C5 1.189 -0.896 0.096
C6 1.031 0.062 -0.841
C7 0.314 1.326 -0.736
O8 -0.355 1.738 0.203
C9 0.377 2.245 -1.954
O10 0.954 1.963 -2.972
H11 -2.101 -0.186 0.945
H12 -2.837 -1.701 0.399
H13 -1.546 -0.962 -0.564
H14 1.395 -1.605 2.066
H15 0.029 0.804 1.632
H16 1.741 -1.776 -0.212
H17 1.484 -0.098 -1.809
H18 -0.165 3.193 -1.808